Computed geometry (isolated molecules, Å, at the energy minimum)

26
C10H12F3P
F -1.2432 2.5851 3.5717
H 1.5059 0.0176 2.4507
H 0.5787 1.0375 -2.8078
H -0.9483 -1.6416 -0.3657
C -0.0429 2.0395 3.3461
H -0.9973 2.2238 -1.1903
C -0.9410 -2.1342 -1.3387
H -1.2768 2.9908 1.1368
H 1.4730 -0.3595 -2.2469
F 0.8695 2.9803 3.6368
C 1.1184 0.0757 0.3388
H 1.1654 -2.6733 -1.2949
C 0.4178 0.6854 -0.7019
C 0.9610 0.5003 1.6527
C -0.6062 2.1744 0.9119
C -0.4441 1.7410 -0.3952
C 0.5455 0.1983 -2.1114
C 0.0949 1.5481 1.9379
F 0.1224 1.0559 4.2382
H 1.7946 -0.7404 0.1205
H -1.9022 -2.6379 -1.4552
H -1.8922 -0.0595 -2.2623
H 0.1988 -3.6501 -2.3927
P -0.8413 -0.8966 -2.7040
C 0.1936 -3.1504 -1.4244
H 0.0961 -3.9104 -0.6506
SMILES: CC[P@H]Cc1ccc(C(F)(F)F)cc1

25
C11H10ClF3
H -3.4694 0.2605 -0.1761
F -2.3420 -0.5161 3.5151
C -1.8918 0.0773 1.2833
C 2.1795 -0.4754 -1.7695
C 0.7724 -0.0001 -2.1041
C 1.8343 -0.1935 0.6716
C 0.3543 -0.0566 0.4016
C -2.4077 0.1747 -0.0023
H 2.8368 -0.2891 -2.6183
H -0.1328 -0.0984 2.4885
H 2.0454 -1.2378 0.9199
F -4.0244 -0.3563 2.1764
C 2.6906 0.2173 -0.5162
H 3.7331 -0.0363 -0.3264
Cl -2.1907 0.2945 -2.6648
H 2.0864 0.3918 1.5566
C -1.5258 0.1539 -1.0692
F -3.0152 1.4168 2.8561
C -2.8196 0.1505 2.4588
H 0.8131 1.0080 -2.5274
H 2.6401 1.3008 -0.6531
H 2.1712 -1.5558 -1.6012
C -0.5251 -0.0294 1.4829
C -0.1416 0.0271 -0.9061
H 0.3287 -0.6283 -2.8763
SMILES: FC(F)(F)c1cc(Cl)c2c(c1)CCCC2

23
C7H11NO4
H -0.9681 2.6334 -1.8964
C 2.9234 0.5240 -0.5700
H -1.9370 1.1627 -2.0575
C 0.4494 0.5796 -1.0616
C -0.9737 -1.4156 1.5904
C -1.0762 1.7015 -2.4456
H 0.2726 1.5178 1.8291
C 0.1578 0.6089 1.2478
O -0.1921 -1.9793 0.8639
H -2.1248 -1.8605 3.3259
C 1.7145 -0.2286 -1.0635
O -0.8924 -0.1130 1.9072
H 1.0690 0.0152 1.3070
H 1.9162 -0.5828 -2.0739
H -3.0658 -1.6168 1.8633
H 1.5857 -1.1124 -0.4319
O 2.8902 1.6005 -0.0288
N -0.2610 0.9498 -0.0795
O 0.1061 0.9108 -2.3172
H -1.1827 1.8862 -3.5087
C -2.1519 -2.0573 2.2568
H -2.1413 -3.1240 2.0656
H 3.8824 -0.0002 -0.7222
SMILES: CO/C(CC=O)=N/COC(C)=O

23
C7H11NO4
O 2.4761 0.6570 2.7898
H 2.4246 0.2396 0.8209
H 1.0673 -3.9471 -2.5203
H 0.9930 -4.1112 -0.7513
C -0.2077 1.0317 0.6273
C 0.8834 1.7382 1.3765
H -2.1994 3.4981 -0.1275
H 0.5152 2.1585 2.3121
H -0.4446 3.5921 -0.3543
C 0.4444 -3.8141 -1.6434
O -0.8529 -2.2039 -0.5370
C 2.0194 0.7886 1.6824
H -1.3973 -0.3372 -1.2222
H -0.4452 -4.4356 -1.7070
N -0.1492 -0.2209 0.4639
O 0.4913 -1.4700 -2.1869
C 0.0586 -2.3718 -1.5180
H -1.1322 3.4885 1.2875
O -1.2596 1.7447 0.1507
H -2.1196 -0.9019 0.3090
C -1.2406 3.1654 0.2539
H 1.2817 2.5593 0.7738
C -1.2069 -0.8480 -0.2800
SMILES: CO/C(CC=O)=N\COC(C)=O